Calculated positions (bohr) and forces (hartree/bohr, ±0.00018), distorted molecules. Atoms in the order of the SMILES, hydrogens last

## O=C(O)[C@H]([SiH3])Nc1ccc(Cl)cc1

Energy above the relaxed shape: 0.0407 hartree

O1: at (3.020, 4.459, -3.673); force (-0.0004, 0.0000, 0.0011)
C2: at (2.318, 2.415, -4.379); force (0.0003, 0.0007, -0.0011)
O3: at (2.902, 1.447, -6.655); force (-0.0007, 0.0001, 0.0013)
C4: at (0.667, 0.655, -2.892); force (-0.0018, 0.0016, -0.0109)
Si5: at (-2.443, 0.116, -4.637); force (-0.0021, -0.0015, -0.0013)
N6: at (0.156, 1.777, -0.447); force (0.0282, 0.0948, -0.1368)
C7: at (-0.015, 0.458, 1.443); force (-0.0305, -0.1609, 0.2320)
C8: at (-0.554, -2.308, 1.592); force (0.0079, 0.0430, -0.0276)
C9: at (-0.799, -3.717, 3.801); force (0.0024, 0.0112, -0.0012)
C10: at (-0.528, -2.557, 6.128); force (-0.0003, -0.0008, 0.0013)
Cl11: at (-0.822, -4.313, 8.877); force (-0.0001, -0.0006, 0.0009)
C12: at (-0.017, 0.017, 6.274); force (-0.0006, -0.0038, -0.0107)
C13: at (0.223, 1.416, 4.078); force (0.0006, 0.0087, -0.0477)
H14: at (3.936, 2.691, -7.501); force (0.0002, -0.0002, -0.0002)
H15: at (1.699, -1.135, -2.737); force (-0.0009, 0.0005, 0.0025)
H16: at (-3.341, 2.593, -5.538); force (0.0005, 0.0002, 0.0001)
H17: at (-4.236, -0.963, -2.808); force (0.0001, 0.0004, 0.0002)
H18: at (-2.087, -1.626, -6.780); force (0.0007, 0.0004, 0.0004)
H19: at (1.128, 3.403, -0.200); force (-0.0032, 0.0065, -0.0052)
H20: at (-0.798, -3.255, -0.199); force (-0.0012, -0.0056, 0.0001)
H21: at (-1.200, -5.717, 3.703); force (0.0002, 0.0008, -0.0016)
H22: at (0.199, 0.910, 8.097); force (0.0002, 0.0012, -0.0011)
H23: at (0.618, 3.418, 4.193); force (0.0008, 0.0032, 0.0053)

## O/N=C(\CC(F)F)c1ccc(Cl)cc1

Energy above the relaxed shape: 0.0094 hartree

O1: at (-2.410, 1.169, -5.535); force (0.0002, 0.0002, -0.0004)
N2: at (-2.108, -0.447, -3.458); force (0.0001, 0.0004, 0.0006)
C3: at (-0.956, 0.663, -1.634); force (-0.0002, -0.0016, 0.0002)
C4: at (-0.077, 3.360, -1.811); force (0.0075, -0.0034, 0.0037)
C5: at (2.261, 3.638, -3.420); force (0.0324, -0.0101, 0.0196)
F6: at (4.444, 2.306, -2.196); force (-0.0494, 0.0298, -0.0273)
F7: at (2.898, 6.120, -3.568); force (0.0022, -0.0123, 0.0028)
C8: at (-0.573, -0.843, 0.685); force (-0.0001, 0.0000, 0.0000)
C9: at (-2.159, -2.890, 1.222); force (0.0001, 0.0003, -0.0004)
C10: at (-1.798, -4.334, 3.375); force (-0.0004, -0.0006, 0.0002)
C11: at (0.165, -3.732, 5.014); force (0.0002, -0.0001, 0.0002)
Cl12: at (0.621, -5.532, 7.703); force (-0.0001, 0.0000, 0.0000)
C13: at (1.759, -1.712, 4.526); force (0.0000, 0.0002, -0.0004)
C14: at (1.378, -0.270, 2.363); force (0.0001, 0.0002, 0.0004)
H15: at (-3.303, 0.116, -6.711); force (0.0001, 0.0001, 0.0000)
H16: at (0.329, 4.131, 0.051); force (-0.0005, -0.0001, -0.0003)
H17: at (-1.561, 4.485, -2.685); force (0.0010, 0.0005, -0.0013)
H18: at (2.052, 2.900, -5.323); force (0.0064, -0.0039, 0.0027)
H19: at (-3.680, -3.335, -0.063); force (0.0000, 0.0001, 0.0001)
H20: at (-3.027, -5.908, 3.797); force (0.0002, 0.0003, -0.0001)
H21: at (3.283, -1.277, 5.811); force (-0.0001, -0.0001, 0.0001)
H22: at (2.657, 1.270, 1.971); force (0.0003, 0.0000, -0.0003)

## O=C(O)CCOCO

Energy above the relaxed shape: 0.1238 hartree

O1: at (2.238, -1.317, 2.300); force (-0.0360, -0.0280, -0.0213)
C2: at (0.079, -2.073, 1.829); force (0.0047, 0.0367, 0.0675)
O3: at (-1.477, -2.824, 3.906); force (0.0514, -0.0061, -0.0108)
C4: at (-1.530, -1.854, -0.482); force (0.0609, 0.0229, -0.0051)
C5: at (-0.294, -0.402, -2.699); force (-0.0802, -0.0007, 0.0656)
O6: at (-0.716, 2.100, -2.511); force (-0.0307, 0.0642, -0.0238)
C7: at (0.333, 3.623, -0.627); force (-0.0118, -0.2596, 0.0982)
O8: at (2.808, 3.237, -0.382); force (0.1382, -0.0772, 0.0215)
H9: at (-0.241, -3.086, 5.336); force (-0.0243, 0.0081, -0.0263)
H10: at (-3.197, -0.988, 0.058); force (-0.0379, 0.0097, 0.0090)
H11: at (-1.695, -3.699, -1.026); force (-0.0199, -0.0514, -0.0171)
H12: at (-1.060, -1.103, -4.339); force (-0.0259, -0.0072, -0.0409)
H13: at (1.463, -0.891, -2.754); force (0.1179, -0.0232, -0.0013)
H14: at (0.538, 5.262, -0.964); force (-0.0264, 0.2288, -0.0595)
H15: at (-0.262, 3.095, 1.380); force (-0.0273, 0.0139, -0.0258)
H16: at (3.592, 1.473, 0.432); force (-0.0527, 0.0691, -0.0301)

## C=C[C@H]([SiH3])C[C@H](C=C)C(N)=O

Energy above the relaxed shape: 0.1149 hartree

C1: at (0.359, -4.841, -2.566); force (0.0075, 0.0328, 0.1317)
C2: at (-1.229, -2.847, -2.204); force (0.0133, -0.0270, 0.0059)
C3: at (-1.784, -1.718, 0.551); force (-0.0667, -0.0015, -0.0857)
Si4: at (-5.207, -2.966, 1.323); force (-0.0042, 0.0160, -0.0516)
C5: at (-1.788, 1.330, 0.316); force (0.0456, -0.1044, -0.0662)
C6: at (0.991, 1.987, -0.045); force (-0.0084, -0.0015, -0.0506)
C7: at (2.722, 1.199, 2.064); force (0.0400, -0.0305, -0.0353)
C8: at (4.910, -0.348, 1.496); force (-0.0759, 0.0847, 0.1346)
C9: at (0.924, 4.770, -0.660); force (-0.0147, 0.0329, -0.0129)
N10: at (3.135, 6.100, -0.308); force (-0.0039, -0.1045, 0.0303)
O11: at (-1.075, 5.703, -1.494); force (0.0441, -0.0027, 0.0134)
H12: at (1.539, -5.639, -0.752); force (-0.0312, 0.0183, -0.0487)
H13: at (0.851, -5.502, -4.249); force (0.0149, -0.0306, -0.0705)
H14: at (-2.131, -2.367, -4.075); force (-0.0006, 0.0131, 0.0308)
H15: at (-0.713, -2.779, 1.845); force (0.0281, 0.0014, 0.0185)
H16: at (-7.237, -2.229, -0.869); force (0.0270, -0.0081, 0.0251)
H17: at (-6.030, -1.751, 3.547); force (-0.0091, 0.0126, 0.0244)
H18: at (-5.439, -5.691, 1.708); force (0.0051, -0.0056, -0.0006)
H19: at (-3.035, 1.821, -1.272); force (0.0082, 0.0037, 0.0144)
H20: at (-2.258, 1.817, 2.015); force (-0.0425, 0.0478, 0.0960)
H21: at (1.452, 1.109, -1.994); force (0.0051, 0.0084, 0.0318)
H22: at (1.976, 2.079, 3.848); force (0.0255, -0.0197, -0.0084)
H23: at (5.278, -0.908, -0.256); force (0.0147, -0.0241, -0.0701)
H24: at (6.161, -0.643, 3.167); force (-0.0070, -0.0059, -0.0233)
H25: at (3.296, 7.772, -0.832); force (0.0057, 0.0778, -0.0248)
H26: at (4.706, 5.078, 0.264); force (-0.0206, 0.0163, -0.0080)

## C=C/C=C(\C=O)C(=O)C(N)=O

Energy above the relaxed shape: 0.1880 hartree

C1: at (-1.250, -3.428, 5.171); force (0.0169, -0.0474, 0.0150)
C2: at (-0.918, -1.102, 4.189); force (-0.0772, -0.0147, 0.1230)
C3: at (-0.447, -0.838, 1.766); force (0.0808, -0.0073, -0.1483)
C4: at (-0.247, 1.385, 0.462); force (-0.0001, 0.0021, -0.0343)
C5: at (-1.169, 3.805, 1.451); force (0.1189, -0.0289, -0.3141)
O6: at (-2.007, 4.329, 3.223); force (-0.1265, 0.0739, 0.2846)
C7: at (0.750, 1.742, -2.451); force (-0.1759, -0.4122, 0.2345)
O8: at (1.588, 3.257, -3.352); force (0.1889, 0.4161, -0.1943)
C9: at (1.058, -0.722, -3.981); force (-0.0751, -0.1413, 0.0097)
N10: at (2.629, -0.617, -5.973); force (0.0035, 0.0993, 0.0468)
O11: at (-0.215, -2.820, -3.495); force (0.0503, 0.0847, -0.0132)
H12: at (-2.045, -3.845, 7.074); force (0.0068, 0.0123, -0.0166)
H13: at (-0.524, -5.210, 4.230); force (-0.0106, 0.0263, 0.0050)
H14: at (-1.951, 0.326, 5.340); force (0.0214, 0.0002, -0.0138)
H15: at (0.360, -2.586, 0.642); force (-0.0242, 0.0327, 0.0250)
H16: at (-1.062, 5.360, -0.316); force (0.0004, -0.0227, 0.0310)
H17: at (2.971, 1.319, -6.326); force (0.0051, -0.0377, -0.0070)
H18: at (2.633, -1.843, -7.300); force (-0.0037, -0.0352, -0.0331)

## C=C[C@H](F)OC(=O)C[N+](=O)[O-]

Energy above the relaxed shape: 0.1129 hartree

C1: at (0.252, -0.236, 6.353); force (0.0072, 0.0036, 0.0374)
C2: at (0.832, -1.711, 4.468); force (-0.0082, -0.0231, -0.0469)
C3: at (-0.965, -1.633, 2.101); force (0.1128, 0.0291, 0.0095)
F4: at (-1.716, -3.800, 1.404); force (-0.0258, -0.0795, -0.0160)
O5: at (0.715, -0.739, 0.011); force (-0.0305, 0.0204, 0.0047)
C6: at (-0.730, 0.499, -1.879); force (0.2393, -0.0649, 0.0056)
O7: at (-2.794, 0.639, -1.919); force (-0.2052, 0.0319, -0.0090)
C8: at (1.318, 0.925, -4.026); force (-0.0394, -0.1289, -0.0043)
N9: at (0.137, 2.117, -5.974); force (-0.0998, 0.1210, -0.1362)
O10: at (-0.216, 4.384, -5.633); force (0.0242, 0.0276, 0.0455)
O11: at (-1.011, 1.535, -8.125); force (0.0513, -0.0639, 0.0584)
H12: at (-1.420, 0.917, 6.374); force (-0.0014, 0.0041, 0.0002)
H13: at (1.424, -0.358, 8.047); force (-0.0063, 0.0081, -0.0036)
H14: at (2.557, -2.995, 4.528); force (-0.0295, 0.0182, -0.0085)
H15: at (-2.504, -0.460, 2.116); force (-0.0338, 0.0379, 0.0160)
H16: at (2.821, 1.789, -3.223); force (0.0472, 0.0338, 0.0120)
H17: at (1.802, -0.996, -4.995); force (-0.0023, 0.0246, 0.0350)